**Torsional energies, computed (gas phase, the rest relaxed at each angle, atoms numbered as in the SMILES, hydrogens last, from a machine-learned potential, ±0.1 kcal/mol)**

O=C1C[C@@H](O)N1:

| C3-C4-O5-H10 angle (degrees) | energy (kcal/mol) |
| --- | --- |
| -120 | 1.9 |
| -60 | 2.5 |
| 0 | 2.1 |
| 60 | 0.0 |
| 120 | 2.6 |
| 180 | 1.4 |

C1CC1[C@@H]1CO1:

| C2-C3-C4-C5 angle (degrees) | energy (kcal/mol) |
| --- | --- |
| -120 | 0.7 |
| -60 | 3.5 |
| 0 | 1.4 |
| 60 | 3.5 |
| 120 | 0.0 |
| 180 | 2.9 |

C[P@@H]C(F)F:

| C1-P2-C3-F4 angle (degrees) | energy (kcal/mol) |
| --- | --- |
| -120 | 2.4 |
| -60 | 0.2 |
| 0 | 2.9 |
| 60 | 0.5 |
| 120 | 2.7 |
| 180 | 0.4 |

O=C=C/C=C/c1ccccc1:

| C4-C5-C6-C7 angle (degrees) | energy (kcal/mol) |
| --- | --- |
| -120 | 2.2 |
| -60 | 2.2 |
| 0 | 0.0 |
| 60 | 2.2 |
| 120 | 2.2 |
| 180 | 0.0 |

CC(C)[C@@H]1O[C@@H]1F:

| C1-C2-C4-O5 angle (degrees) | energy (kcal/mol) |
| --- | --- |
| -120 | 2.7 |
| -60 | 2.9 |
| 0 | 3.0 |
| 60 | 3.0 |
| 120 | 3.0 |
| 180 | 0.4 |

N#Cc1ccc(CCl)cc1:

| C5-C6-C7-Cl8 angle (degrees) | energy (kcal/mol) |
| --- | --- |
| -120 | 0.2 |
| -60 | 0.2 |
| 0 | 0.9 |
| 60 | 0.2 |
| 120 | 0.2 |
| 180 | 0.9 |